## Calculated heats of reaction (isolated molecules, 298.15 K, machine-learned potential, ±0.03 eV)

reaction	type	heat of reaction (eV)
O=C(C=CCc1ccccc1)CC1CO1 + Br (hydrogen bromide) = O=C(CC1CO1)C(Br)CCc1ccccc1	addition of hydrogen bromide to the C=C bond	-0.656
O=C(C=CCc1ccccc1)CC1CO1 + O (water) = O=C(CC1CO1)C(O)CCc1ccccc1	addition of water to the C=C bond	-0.487
O=C(C=CCc1ccccc1)CC1CO1 + BrBr (bromine) = O=C(CC1CO1)C(Br)C(Br)Cc1ccccc1	addition of bromine to the C=C bond	-1.103
O=C(C=CCc1ccccc1)CC1CO1 + C (methane) = C=CC(=O)CC1CO1 + CCc1ccccc1 (ethylbenzene)	exchange of groups with methane	0.271
O=C(C=CCc1ccccc1)CC1CO1 + C#N (hydrogen cyanide) = N#CC(O)(C=CCc1ccccc1)CC1CO1	addition of hydrogen cyanide to the carbonyl group	-0.400
O=C(C=CCc1ccccc1)CC1CO1 + C=CC=C (1,3-butadiene) = O=C(CC1CO1)C1CC=CCC1Cc1ccccc1	Diels-Alder reaction with 1,3-butadiene	-1.666
O=C(C=CCc1ccccc1)CC1CO1 + NO (hydroxylamine) = ON=C(C=CCc1ccccc1)CC1CO1 + O (water)	oxime formation	-0.518
O=C(C=CCc1ccccc1)CC1CO1 + Cl (hydrogen chloride) = O=C(CC(Cl)Cc1ccccc1)CC1CO1	addition of hydrogen chloride to the C=C bond	-0.627
O=C(C=CCc1ccccc1)CCl + [H][H] (hydrogen) = O=C(CCl)CCCc1ccccc1	hydrogenation of the C=C bond	-1.223
O=C(C=CCc1ccccc1)CCl + C=CC=C (1,3-butadiene) = O=C(CCl)C1CC=CCC1Cc1ccccc1	Diels-Alder reaction with 1,3-butadiene	-1.683
O=C(C=CCc1ccccc1)CCl + Cl (hydrogen chloride) = O=C(CCl)CC(Cl)Cc1ccccc1	addition of hydrogen chloride to the C=C bond	-0.605
O=C(C=CCc1ccccc1)CCl + O (water) = OC(O)(C=CCc1ccccc1)CCl	hydration of the carbonyl group	-0.250
O=C(C=CCc1ccccc1)CCl + ClCl (chlorine) = O=C(C=CCc1cccc(Cl)c1)CCl + Cl (hydrogen chloride)	chlorination of the aromatic ring	-1.273
O=C(C=CCc1ccccc1)CCl + Br (hydrogen bromide) = O=C(CCl)CC(Br)Cc1ccccc1	addition of hydrogen bromide to the C=C bond	-0.709
O=C(C=CCc1ccccc1)CCl + ClCl (chlorine) = O=C(C=CC(Cl)c1ccccc1)CCl + Cl (hydrogen chloride)	chlorination of a saturated carbon	-1.195
O=C(C=CCc1ccccc1)CCl + O[N+](=O)[O-] (nitric acid) = O=C(C=CCc1cccc([N+](=O)[O-])c1)CCl + O (water)	nitration of the aromatic ring with nitric acid	-1.314
O=C(C=CCc1ccccc1)CF + BrBr (bromine) = O=C(CF)C(Br)C(Br)Cc1ccccc1	addition of bromine to the C=C bond	-1.054
O=C(C=CCc1ccccc1)CF + C (methane) = CCF + O=CC=CCc1ccccc1	exchange of groups with methane	0.174
O=C(C=CCc1ccccc1)CF + [H][H] (hydrogen) = OC(C=CCc1ccccc1)CF	hydrogenation of the C=O bond	-0.683
O=C(C=CCc1ccccc1)CF + Cl (hydrogen chloride) = O=C(CF)C(Cl)CCc1ccccc1	addition of hydrogen chloride to the C=C bond	-0.465
O=C(C=CCc1ccccc1)CF + O (water) = OC(O)(C=CCc1ccccc1)CF	hydration of the carbonyl group	-0.222
O=C(C=CCc1ccccc1)CF + Cl (hydrogen chloride) = O=C(CF)CC(Cl)Cc1ccccc1	addition of hydrogen chloride to the C=C bond	-0.620
O=C(C=CCc1ccccc1)CF + O[N+](=O)[O-] (nitric acid) = O=C(C=CCc1cccc([N+](=O)[O-])c1)CF + O (water)	nitration of the aromatic ring with nitric acid	-1.310
O=C(C=CCc1ccccc1)CF + ClCl (chlorine) = O=C(C=CC(Cl)c1ccccc1)CF + Cl (hydrogen chloride)	chlorination of a saturated carbon	-1.187
O=C(C=CCc1ccccc1)CS + ClCl (chlorine) = O=C(C=CC(Cl)c1ccccc1)CS + Cl (hydrogen chloride)	chlorination of a saturated carbon	-1.230
O=C(C=CCc1ccccc1)CS + Br (hydrogen bromide) = O=C(CS)C(Br)CCc1ccccc1	addition of hydrogen bromide to the C=C bond	-0.679
O=C(C=CCc1ccccc1)CS + O (water) = OC(O)(C=CCc1ccccc1)CS	hydration of the carbonyl group	-0.276
O=C(C=CCc1ccccc1)CS + Br (hydrogen bromide) = O=C(CS)CC(Br)Cc1ccccc1	addition of hydrogen bromide to the C=C bond	-0.724
O=C(C=CCc1ccccc1)CS + ClCl (chlorine) = O=C(C=CCc1cccc(Cl)c1)CS + Cl (hydrogen chloride)	chlorination of the aromatic ring	-1.285
O=C(C=CCc1ccccc1)CS + NO (hydroxylamine) = ON=C(C=CCc1ccccc1)CS + O (water)	oxime formation	-0.544
O=C(C=CCc1ccccc1)CS + ClCl (chlorine) = O=C(C=CCc1ccccc1)C(S)Cl + Cl (hydrogen chloride)	chlorination of a saturated carbon	-1.176
O=C(C=CCc1ccccc1)CS + Cl (hydrogen chloride) = O=C(CS)CC(Cl)Cc1ccccc1	addition of hydrogen chloride to the C=C bond	-0.649
O=C(C=CF)CC1CC1 + Cl (hydrogen chloride) = O=C(CC1CC1)C(Cl)CF	addition of hydrogen chloride to the C=C bond	-0.469
O=C(C=CF)CC1CC1 + [H][H] (hydrogen) = CCCCC(=O)C=CF	opening of the three-membered ring with hydrogen	-1.596
O=C(C=CF)CC1CC1 + Cl (hydrogen chloride) = O=C(CC(F)Cl)CC1CC1	addition of hydrogen chloride to the C=C bond	-0.643
O=C(C=CF)CC1CC1 + [H][H] (hydrogen) = O=C(CCF)CC1CC1	hydrogenation of the C=C bond	-1.219
O=C(C=CF)CC1CC1 + [H][H] (hydrogen) = CC(C)CC(=O)C=CF	opening of the three-membered ring with hydrogen	-1.664
O=C(C=CF)CC1CC1 + ClCl (chlorine) = O=C(C=CF)CC1CC1Cl + Cl (hydrogen chloride)	chlorination of a saturated carbon	-1.222
O=C(C=CF)CC1CC1 + O (water) = O=C(CC(O)F)CC1CC1	addition of water to the C=C bond	-0.883
O=C(C=CF)CC1CC1 + ClCl (chlorine) = O=C(C=CF)CC1(Cl)CC1 + Cl (hydrogen chloride)	chlorination of a saturated carbon	-1.249
O=C(C=CO)CB(O)O + [H][H] (hydrogen) = OC=CC(O)CB(O)O	hydrogenation of the C=O bond	-0.040
O=C(C=CO)CB(O)O + ClCl (chlorine) = O=C(C=CO)C(Cl)B(O)O + Cl (hydrogen chloride)	chlorination of a saturated carbon	-0.973
O=C(C=CO)CB(O)O + NO (hydroxylamine) = OC=CC(CB(O)O)=NO + O (water)	oxime formation	-0.067
O=C(C=CO)CB(O)O + C=CC=C (1,3-butadiene) = O=C(CB(O)O)C1CC=CCC1O	Diels-Alder reaction with 1,3-butadiene	-1.176
O=C(C=CO)CB(O)O + CO (methanol) = COC(O)(C=CO)CB(O)O	addition of methanol to the carbonyl group	0.220
O=C(C=CO)CB(O)O + O (water) = O=C(CB(O)O)C(O)CO	addition of water to the C=C bond	0.120
O=C(C=CO)CB(O)O + CN (methylamine) = CN=C(C=CO)CB(O)O + O (water)	imine formation with methylamine	0.482
O=C(C=CO)CB(O)O + Cl (hydrogen chloride) = O=C(CB(O)O)CC(O)Cl	addition of hydrogen chloride to the C=C bond	-0.124